Calculated acidities (isolated molecules, 298.15 K, from a machine-learned potential, ±2 kJ/mol)

CC(C)c1ccc(CN)cn1

ion formed: atom | deprotonation enthalpy (kJ/mol)
CC(C)c1ccc(C[NH-])cn1: N | 1621.6

C=CCC(=O)N(C)Cc1ccccc1

C=C[CH-]C(=O)N(C)Cc1ccccc1: C | 1491.2